Bonds broken and formed, computed (gas phase, 298.15 K, bond dissociation enthalpies in kJ/mol, ±3 kJ/mol)

COc1c[nH]c2cc(-c3ccccc3)ccc12 + O (water) → COc1c[nH]c2cc(O)ccc12 + c1ccccc1 (benzene): ΔH 55.6 kJ/mol
  broken: C-C in COc1c[nH]c2cc(-c3ccccc3)ccc12 494.5, O-H in O (water) 496.4
  formed: C-O in COc1c[nH]c2cc(O)ccc12 464.3, C-H in c1ccccc1 (benzene) 471.0